# Vibrations of CC(C)[C@@H]1C[C@@H](C(=O)Nc2ccncc2)[C@@H](C)CS1, C15H22N2OS (calculated, gas phase, harmonic)

Harmonic vibrations (cm^-1): 9, 32, 47, 64, 70, 83, 132, 162, 175, 196, 204, 223, 240, 243, 254, 273, 283, 319, 328, 356, 390, 395, 398, 448, 463, 500, 538, 547, 567, 610, 674, 693, 746, 757, 768, 781, 812, 829, 854, 876, 880, 911, 924, 932, 948, 972, 977, 989, 1003, 1008, 1009, 1019, 1059, 1087, 1099, 1106, 1114, 1119, 1157, 1168, 1173, 1214, 1218, 1235, 1244, 1254, 1266, 1277, 1298, 1311, 1331, 1353, 1356, 1366, 1370, 1374, 1395, 1410, 1413, 1427, 1432, 1443, 1467, 1478, 1493, 1499, 1501, 1510, 1512, 1516, 1525, 1546, 1635, 1643, 1751, 3002, 3007, 3017, 3028, 3030, 3034, 3038, 3058, 3061, 3080, 3102, 3110, 3112, 3113, 3115, 3117, 3123, 3169, 3176, 3186, 3264, 3633
Zero-point energy: 221.1 kcal/mol
Entropy at 298.15 K (vibrations below 60 cm^-1 counted as 60): 589.5 J/(mol K)
Rotational constants (GHz): 0.637, 0.170, 0.152